**Bond dissociation enthalpies of OCCN=CCBr (computed, gas phase, 298.15 K, ±0.4 kcal/mol)**

{"bond": "C-Br", "radicals_formed": "[CH2]C=NCCO + [Br] (bromine atom)", "bond_dissociation_enthalpy_kcal_per_mol": 58.5}
{"bond": "C-C", "radicals_formed": "[CH2]O + [CH2]N=CCBr", "bond_dissociation_enthalpy_kcal_per_mol": 75.7}
{"bond": "C-N", "radicals_formed": "[CH2]CO + [N]=CCBr", "bond_dissociation_enthalpy_kcal_per_mol": 78.8}
{"bond": "C-H", "radicals_formed": "OC[CH]N=CCBr + [H] (hydrogen atom)", "bond_dissociation_enthalpy_kcal_per_mol": 85.2}
{"bond": "C-H", "radicals_formed": "OCCN=C[CH]Br + [H] (hydrogen atom)", "bond_dissociation_enthalpy_kcal_per_mol": 88.6}
{"bond": "C-C", "radicals_formed": "[CH]=NCCO + [CH2]Br", "bond_dissociation_enthalpy_kcal_per_mol": 89.6}
{"bond": "C-H", "radicals_formed": "O[CH]CN=CCBr + [H] (hydrogen atom)", "bond_dissociation_enthalpy_kcal_per_mol": 95.0}
{"bond": "C-O", "radicals_formed": "[OH] (hydroxyl radical) + [CH2]CN=CCBr", "bond_dissociation_enthalpy_kcal_per_mol": 96.1}
{"bond": "C-H", "radicals_formed": "OCCN=[C]CBr + [H] (hydrogen atom)", "bond_dissociation_enthalpy_kcal_per_mol": 99.5}
{"bond": "O-H", "radicals_formed": "[O]CCN=CCBr + [H] (hydrogen atom)", "bond_dissociation_enthalpy_kcal_per_mol": 106.3}